Computed proton affinities (isolated molecules, 298.15 K, from a machine-learned potential, ±2 kJ/mol)

**COC(=O)c1ccc(C(=O)OC)[nH]1**

ion formed                      atom  proton affinity (kJ/mol)
COC(=O)c1ccc(C(=[OH+])OC)[nH]1  O     852
COC(=O)c1ccc(C(=O)[OH+]C)[nH]1  O     757

**CC(C)(C)C1CCC(C=O)CC1**

ion formed                 atom  proton affinity (kJ/mol)
CC(C)(C)C1CCC(C=[OH+])CC1  O     812